Computed positions (Å) and forces (kcal/mol/Å, ±0.2), distorted molecules. Atoms in the order of the SMILES, hydrogens last

N#CC/C=C\Br

Energy above the relaxed shape: 12.7 kcal/mol

Positions:
N1 0.966 2.036 -2.063
C2 0.535 1.524 -1.182
C3 -0.110 0.906 0.040
C4 0.459 -0.445 0.263
C5 -0.334 -1.612 0.499
Br6 -2.178 -1.607 0.537
H7 -1.214 0.880 -0.074
H8 0.067 1.587 0.924
H9 1.572 -0.623 0.295
H10 0.144 -2.537 0.656

Forces:
N1 62.5 67.8 -123.0
C2 -81.7 -73.0 149.5
C3 5.9 29.9 -5.5
C4 -28.3 -94.0 24.3
C5 60.1 99.3 -20.5
Br6 -11.5 -1.5 0.4
H7 17.0 -2.3 -4.7
H8 1.7 -14.8 -21.7
H9 -31.9 9.8 -2.9
H10 6.2 -21.2 4.0

C#CC[C@](N)(O)CCO

Energy above the relaxed shape: 5.9 kcal/mol

Positions:
C1 -2.731 -0.292 -2.242
C2 -2.312 0.052 -1.186
C3 -1.608 0.323 0.030
C4 -0.089 0.098 -0.051
N5 0.445 0.996 -1.022
O6 0.116 -1.292 -0.372
C7 0.552 0.351 1.324
C8 2.037 0.036 1.343
O9 2.355 -1.364 1.325
H10 -3.200 -0.540 -3.155
H11 -1.806 1.386 0.324
H12 -1.992 -0.306 0.862
H13 -0.025 0.846 -1.904
H14 1.415 0.772 -1.242
H15 -0.381 -1.518 -1.134
H16 0.407 1.376 1.536
H17 0.062 -0.306 2.076
H18 2.527 0.558 0.550
H19 2.452 0.399 2.248
H20 1.822 -1.726 0.662

Forces:
C1 -21.1 -9.9 -40.4
C2 19.5 -0.3 24.7
C3 -4.3 26.8 44.8
C4 -13.1 -10.9 5.0
N5 15.7 0.9 -15.8
O6 25.1 8.5 31.4
C7 -2.9 -47.3 -11.3
C8 -7.6 -22.2 2.6
O9 19.3 36.0 31.0
H10 -1.4 -1.6 -4.9
H11 6.3 -18.4 -3.7
H12 3.6 6.6 -13.3
H13 -7.7 3.5 -2.5
H14 -4.1 1.8 9.4
H15 -17.5 -3.7 -25.2
H16 -4.9 24.7 10.1
H17 3.6 13.3 -9.5
H18 10.8 6.7 -16.4
H19 9.0 8.9 20.5
H20 -28.3 -23.6 -36.2